Heats of reaction, computed (isolated molecules, 298.15 K, ±0.5 kcal/mol):

{"reaction": "Cc1ncco1 + O[N+](=O)[O-] -> Cc1ncc([N+](=O)[O-])o1 + O", "type": "nitration of the aromatic ring with nitric acid", "delta_h_kcal_per_mol": -23.3, "delta_g_kcal_per_mol": -22.1, "log10_k": 16.2}
{"reaction": "Cc1ncco1 + ClCl -> ClCc1ncco1 + Cl", "type": "chlorination of a saturated carbon", "delta_h_kcal_per_mol": -23.9, "delta_g_kcal_per_mol": -23.4, "log10_k": 17.1}
{"reaction": "Cc1ncco1 + ClCl -> Cc1nc(Cl)co1 + Cl", "type": "chlorination of the aromatic ring", "delta_h_kcal_per_mol": -26.5, "delta_g_kcal_per_mol": -26.2, "log10_k": 19.2}
{"reaction": "Cc1ncco1 + ClCl -> Cc1ncc(Cl)o1 + Cl", "type": "chlorination of the aromatic ring", "delta_h_kcal_per_mol": -25.4, "delta_g_kcal_per_mol": -25.0, "log10_k": 18.3}
{"reaction": "Cc1ncco1 + O[N+](=O)[O-] -> Cc1nc([N+](=O)[O-])co1 + O", "type": "nitration of the aromatic ring with nitric acid", "delta_h_kcal_per_mol": -25.2, "delta_g_kcal_per_mol": -24.1, "log10_k": 17.7}